# Computed interaction energies (gas phase, molecules kept rigid in the shapes that they have in contact, zero with the same shapes far apart, machine-learned potential, ±0.1 kcal/mol)

## CNC (dimethylamine) and Fc1ccccc1 (fluorobenzene), N···H

distance (Å): energy (kcal/mol)
- 1.95: -1.7
- 2.15: -3.6
- 2.35: -4.0
- 2.55: -3.8
- 2.75: -3.3
- 3.05: -2.5
- 3.35: -1.8
- 3.85: -1.1
- 4.35: -0.6
- 5.35: -0.3
- 6.35: -0.1
- 8.35: 0.0

## F (hydrogen fluoride) and CF (fluoromethane), H···F

- 1.35: 0.1
- 1.55: -5.0
- 1.75: -6.0
- 1.95: -5.5
- 2.15: -4.7
- 2.45: -3.4
- 2.75: -2.4
- 3.25: -1.5
- 3.75: -0.9
- 4.75: -0.4
- 5.75: -0.2
- 7.75: -0.1

## CO/C=C/CS and OC=O, S···H

- 1.89: -4.0
- 2.09: -8.2
- 2.29: -9.1
- 2.49: -8.6
- 2.69: -7.6
- 2.99: -5.9
- 3.29: -4.4
- 3.79: -2.7
- 4.29: -1.7
- 5.29: -0.7
- 6.29: -0.3
- 8.29: -0.1

## [C-]#[N+]CCCl and C#C (acetylene), Cl···C

- 3.59: -2.3
- 3.79: -3.5
- 3.99: -3.8
- 4.19: -3.6
- 4.39: -3.2
- 4.69: -2.6
- 4.99: -2.0
- 5.49: -1.2
- 5.99: -0.7
- 6.99: -0.3
- 7.99: -0.1
- 9.99: 0.0

## [C-]#N (cyanide) and c1ccc2ccccc2c1 (naphthalene), N···H

- 1.86: -8.2
- 2.06: -10.7
- 2.26: -11.3
- 2.46: -10.9
- 2.66: -10.2
- 2.96: -8.7
- 3.26: -7.3
- 3.76: -5.4
- 4.26: -3.9
- 5.26: -2.1
- 6.26: -1.2
- 8.26: -0.6

## C[N+](C)(C)C (tetramethylammonium) and CC (ethane), C···C

- 3.49: -1.9
- 3.69: -2.9
- 3.89: -3.2
- 4.09: -3.0
- 4.29: -2.7
- 4.59: -2.2
- 4.89: -1.7
- 5.39: -1.2
- 5.89: -0.8
- 6.89: -0.4
- 7.89: -0.3
- 9.89: -0.1